## Enthalpies of isomers of C13H23BrF2N2O, computed (gas phase, 298.15 K, ±0.3 kcal/mol)

isomer                                                   ΔH relative to the lowest isomer listed (kcal/mol)
CC[C@@H]1[C@@H](CO)C[C@@H](Br)N[C@]2(NC(F)F)CCC[C@@H]12  0.0
CC[C@@H]1[C@@H](CO)C[C@H](Br)N[C@@]2(NC(F)F)CCC[C@@H]12  0.1
CC[C@@H]1[C@@H](CO)C[C@H](Br)N[C@]2(NC(F)F)CCC[C@@H]12   1.1
CC[C@@H]1[C@H](CO)C[C@@H](Br)N[C@@]2(NC(F)F)CCC[C@@H]12  4.1